Computed bonds broken and formed (gas phase, 298.15 K, bond dissociation enthalpies in kJ/mol, ±2 kJ/mol):

ON1CCN(C(F)(F)F)CC1 + OO → OC(F)(F)F + ON1CCN(O)CC1
Broken: C-N in ON1CCN(C(F)(F)F)CC1 405.1, O-O in OO 209.5
Formed: C-O in OC(F)(F)F 479.6, N-O in ON1CCN(O)CC1 262.8
ΔH = 614.6 - 742.4 = -127.8 kJ/mol

SN1CCN(Cl)CC1 + Cl → SN1CCN(Cl)CC1Cl + [H][H]
Broken: C-H in SN1CCN(Cl)CC1 394.3, Cl-H in Cl 431.1
Formed: C-Cl in SN1CCN(Cl)CC1Cl 345.7, H-H in [H][H] 435.4
ΔH = 825.4 - 781.1 = 44.3 kJ/mol